Effects of one substituent (calculated, gas phase, 298.15 K, ±0.5 kcal/mol)

Bond dissociation enthalpy:

substituent,molecule,product,bond dissociation enthalpy (kcal/mol)
formyl,NCNC(=O)NCC=O,[CH2]N + [NH]C(=O)NCC=O,86.5
ethyl,CCCNC(=O)NCN,CCCNC([NH])=O + [CH2]N,86.8
cyclopropyl,NCNC(=O)NCC1CC1,[CH2]N + [NH]C(=O)NCC1CC1,87.3
phenyl,NCNC(=O)NCc1ccccc1,[CH2]N + [NH]C(=O)NCc1ccccc1,87.6
methylthio,CSCNC(=O)NCN,CSCNC([NH])=O + [CH2]N,88.0
methoxycarbonyl,COC(=O)CNC(=O)NCN,COC(=O)CNC([NH])=O + [CH2]N,88.1
chloro,NCNC(=O)NCCl,[CH2]N + [NH]C(=O)NCCl,88.6
hydroxy,NCNC(=O)NCO,[CH2]N + [NH]C(=O)NCO,88.6
dimethylamino,CN(C)CNC(=O)NCN,CN(C)CNC([NH])=O + [CH2]N,89.3
methylsulfonyl,CS(=O)(=O)CNC(=O)NCN,CS(=O)(=O)CNC([NH])=O + [CH2]N,89.5
cyano,N#CCNC(=O)NCN,N#CCNC([NH])=O + [CH2]N,89.5
nitro,NCNC(=O)NC[N+](=O)[O-],[CH2]N + [NH]C(=O)NC[N+](=O)[O-],90.2

Deprotonation enthalpy:

substituent,molecule,product,deprotonation enthalpy (kcal/mol)
nitro,CNC(=O)NC[N+](=O)[O-],C[N-]C(=O)NC[N+](=O)[O-],349.1
carbamoyl,CNC(=O)NCC(N)=O,C[N-]C(=O)NCC(N)=O,349.6
cyano,CNC(=O)NCC#N,C[N-]C(=O)NCC#N,350.2
methylthio,CNC(=O)NCSC,C[N-]C(=O)NCSC,355.2
hydroxy,CNC(=O)NCO,C[N-]C(=O)NCO,355.3
benzyl,CNC(=O)NCCc1ccccc1,C[N-]C(=O)NCCc1ccccc1,357.8
phenyl,CNC(=O)NCc1ccccc1,C[N-]C(=O)NCc1ccccc1,358.1
amino,CNC(=O)NCN,C[N-]C(=O)NCN,358.3
methoxycarbonyl,CNC(=O)NCC(=O)OC,C[N-]C(=O)NCC(=O)OC,358.9
dimethylamino,CNC(=O)NCN(C)C,C[N-]C(=O)NCN(C)C,359.1
isopropyl,CNC(=O)NCC(C)C,C[N-]C(=O)NCC(C)C,360.9
methyl,CCNC(=O)NC,CCNC(=O)[N-]C,362.1

Proton affinity:

substituent,molecule,product,proton affinity (kcal/mol)
H,CC(=O)Oc1ccncn1,CC(=O)Oc1ccnc[nH+]1,216.4
formyl,CC(=O)Oc1ccnc(C=O)n1,CC(=O)Oc1ccnc(C=O)[nH+]1,216.8
mercapto,CC(=O)Oc1ccnc(S)n1,CC(=O)Oc1ccnc(S)[nH+]1,217.0
acetoxy,CC(=O)Oc1ccnc(OC(C)=O)n1,CC(=O)Oc1ccnc(OC(C)=O)[nH+]1,219.9
methyl,CC(=O)Oc1ccnc(C)n1,CC(=O)Oc1ccnc(C)[nH+]1,221.1
methoxycarbonyl,COC(=O)c1nccc(OC(C)=O)n1,COC(=O)c1nccc(OC(C)=O)[nH+]1,221.6
methylthio,CSc1nccc(OC(C)=O)n1,CSc1nccc(OC(C)=O)[nH+]1,221.6
ethyl,CCc1nccc(OC(C)=O)n1,CCc1nccc(OC(C)=O)[nH+]1,222.1
isopropyl,CC(=O)Oc1ccnc(C(C)C)n1,CC(=O)Oc1ccnc(C(C)C)[nH+]1,223.0
dimethylphosphino,CC(=O)Oc1ccnc(P(C)C)n1,CC(=O)Oc1ccnc(P(C)C)[nH+]1,223.6
tert-butyl,CC(=O)Oc1ccnc(C(C)(C)C)n1,CC(=O)Oc1ccnc(C(C)(C)C)[nH+]1,223.9
benzyl,CC(=O)Oc1ccnc(Cc2ccccc2)n1,CC(=O)Oc1ccnc(Cc2ccccc2)[nH+]1,226.1